Computed tautomers (gas phase, 298.15 K, ±0.4 to 0.8 kcal/mol)

tautomer A	tautomer B	ΔH (A to B) (kcal/mol)	ΔG (A to B) (kcal/mol)
COC(O)=CNC(=O)NCc1ccccc1	COC(=O)CNC(=O)NCc1ccccc1	-23.0	-23.5
COC(O)=CN=C(O)NCc1ccccc1	COC(=O)CNC(=O)NCc1ccccc1	-37.9	-38.6
COC(=O)CNC(O)=NCc1ccccc1	COC(=O)CNC(=O)NCc1ccccc1	-16.0	-16.7
COC(O)=CNC(O)=NCc1ccccc1	COC(=O)CNC(=O)NCc1ccccc1	-37.3	-38.1
CCCC(=O)CC=O	CCC=C(O)CC=O	8.9	9.5
CCCC(O)=CC=O	CCC=C(O)CC=O	13.1	12.3
CCC=C(O)C=CO	CCC=C(O)CC=O	-2.9	-3.3
CCCC(=O)C=CO	CCC=C(O)CC=O	13.5	12.6
C=C(O)Oc1cccc(C(O)=NCS(C)(=O)=O)c1	CC(=O)Oc1cccc(C(=O)NCS(C)(=O)=O)c1	-36.0	-37.2
CC(=O)Oc1cccc(C(O)=NCS(C)(=O)=O)c1	CC(=O)Oc1cccc(C(=O)NCS(C)(=O)=O)c1	-10.4	-11.0
C=C(O)Oc1cccc(C(=O)NCS(C)(=O)=O)c1	CC(=O)Oc1cccc(C(=O)NCS(C)(=O)=O)c1	-25.4	-26.0